Computed bond lengths and angles (gas phase, atoms numbered as in the SMILES, hydrogens last)

**CP(C)/C=C\OCCCl**

bond	length (Å)
C1-P2	1.837
P2-C3	1.839
P2-C4	1.814
C4=C5	1.334
C5-O6	1.365
O6-C7	1.419
C7-C8	1.514
C8-Cl9	1.781

angle	value (degrees)
C1-P2-C3	99.5
C1-P2-C4	98.5
C3-P2-C4	100.3
P2-C4-C5	122.8
C4-C5-O6	121.1
C5-O6-C7	114.4
O6-C7-C8	109.8
C7-C8-Cl9	109.3

**COc1ccc([SiH2]CB(O)O)cc1**

bond	length (Å)
C1-O2	1.416
O2-C3	1.356
C3:C4	1.392
C4:C5	1.395
C5:C6	1.396
C6-Si7	1.864
Si7-C8	1.869
C8-B9	1.569
B9-O10	1.363
B9-O11	1.369
C6:C12	1.406
C12:C13	1.383
C13:C3	1.398

angle	value (degrees)
C1-O2-C3	117.1
O2-C3-C4	124.5
O2-C3-C13	115.7
C4-C3-C13	119.8
C3-C4-C5	119.3
C4-C5-C6	122.2
C5-C6-Si7	121.8
C5-C6-C12	117.1
Si7-C6-C12	121.1
C6-Si7-C8	109.8
Si7-C8-B9	113.1
C8-B9-O10	119.4
C8-B9-O11	123.5
O10-B9-O11	117.2